## Electron affinities of radicals (calculated, gas phase, 298.15 K, ±2 kJ/mol)

radical: anion, electron affinity (kJ/mol)
C=CCC([O])(C#N)COC: C=CCC([O-])(C#N)COC, 300.5
CC#CC(O)(C#N)C[S]: CC#CC(O)(C#N)C[S-], 289.3
CC#CCC([O])(C#N)C1CCC1: CC#CCC([O-])(C#N)C1CCC1, 297.4
CC#CCC([O])(C#N)SC: CC#CCC([O-])(C#N)SC, 321.9
[CH2]C(=O)C(O)(C#N)C[N+](=O)[O-]: [CH2-]C(=O)C(O)(C#N)C[N+](=O)[O-], 324.4
CC(=O)C([O])(C#N)C[N+](=O)[O-]: CC(=O)C([O-])(C#N)C[N+](=O)[O-], 363.0
[CH2]C(=O)CC(O)(C#N)CC#N: [CH2-]C(=O)CC(O)(C#N)CC#N, 310.2
CC(=O)[CH]C(O)(C#N)CC#N: CC(=O)[CH-]C(O)(C#N)CC#N, 316.9
CC(=O)CC([O])(C#N)CC#N: CC(=O)CC([O-])(C#N)CC#N, 372.4
CC(=O)CC(O)(C#N)[CH]C#N: CC(=O)CC(O)(C#N)[CH-]C#N, 244.2
CC(=O)[CH]CC(O)(C#N)C#N: CC(=O)[CH-]CC(O)(C#N)C#N, 316.2
CC(=O)CCC([O])(C#N)C#N: CC(=O)CCC([O-])(C#N)C#N, 394.2
[CH2]S(=O)(=O)C(O)(C#N)CCC(C)=O: [CH2-]S(=O)(=O)C(O)(C#N)CCC(C)=O, 288.8
[CH2]C(=O)NC(C)(O)C#N: [CH2-]C(=O)NC(C)(O)C#N, 236.9
CC(=O)NC(C)([O])C#N: CC(=O)NC(C)([O-])C#N, 348.9
[CH2]C(=O)NCC(O)(C#N)CC(=O)O: [CH2-]C(=O)NCC(O)(C#N)CC(=O)O, 236.1
CC(=O)[N]CC(O)(C#N)CC(=O)O: CC(=O)[N-]CC(O)(C#N)CC(=O)O, 399.3
CC(=O)NCC(O)(C#N)[CH]C(=O)O: CC(=O)NCC(O)(C#N)[CH-]C(=O)O, 303.2
CC(=O)NCC(O)(C#N)CC([O])=O: CC(=O)NCC(O)(C#N)CC(=O)[O-], 435.5
[CH2]C(=O)OC(O)(C#N)CC1CCC1: [CH2-]C(=O)OC(O)(C#N)CC1CCC1, 258.0
[CH2]C(=O)OC(O)(C#N)Cc1ccncc1: [CH2-]C(=O)OC(O)(C#N)Cc1ccncc1, 279.4
CC(=O)OC([O])(C#N)Cc1ccncc1: CC(=O)OC([O-])(C#N)Cc1ccncc1, 394.4